Tautomers, computed (isolated molecules, 298.15 K, from a machine-learned potential, ±1.9 kJ/mol)

tautomer A,tautomer B,ΔH (A to B) (kJ/mol),ΔG (A to B) (kJ/mol)
C#Cc1nc(OC(C)=O)co1,C#Cc1nc(OC(=C)O)co1,108.7,111.4
C=Cc1coc(C(N)=O)n1,C=Cc1coc(C(=N)O)n1,53.3,55.2
C=Cc1coc(CC)n1,C=CC1=COC(=CC)N1,100.2,98.9